**Geometry and vibrations (computed, isolated molecules, Å, at the energy minimum)**

C=C[C@H](S)O/C=C/S(C)(=O)=O, C6H10O3S2:

Harmonic vibrations (cm^-1): 40, 49, 96, 99, 127, 181, 210, 224, 245, 267, 313, 324, 329, 397, 429, 501, 521, 541, 603, 645, 732, 763, 794, 886, 917, 957, 970, 977, 988, 999, 1013, 1027, 1135, 1172, 1234, 1255, 1286, 1322, 1352, 1354, 1370, 1381, 1452, 1461, 1462, 1665, 1694, 2705, 3048, 3061, 3165, 3166, 3177, 3189, 3217, 3228, 3264
Zero-point energy: 4.276 eV
Entropy at 298.15 K (vibrations below 60 cm^-1 counted as 60): 469.9 J/(mol K)
Rotational constants (GHz): 1.752, 0.388, 0.350

21
C6H10O3S2
H -2.381 3.950 0.824
H 2.597 -2.535 0.839
C 0.700 -1.406 -0.820
H -0.365 -1.634 -0.906
S 1.045 -0.259 -2.193
H 1.325 -3.201 -1.876
S -1.996 1.693 1.170
H -0.681 3.517 0.467
C -1.721 3.230 0.345
O 0.955 -0.835 0.450
H 2.369 -0.445 -2.168
C -0.993 0.571 0.293
O -3.362 1.324 0.946
C 0.090 0.082 0.908
O -1.487 1.816 2.505
H 0.348 0.414 1.904
H -1.982 3.120 -0.704
C 1.510 -2.653 -0.961
H -1.338 0.312 -0.695
C 2.406 -3.077 -0.074
H 2.962 -3.984 -0.255

C=C[C@H](S)O/C=C\S(C)(=O)=O, C6H10O3S2:

Harmonic vibrations (cm^-1): 26, 38, 67, 93, 118, 183, 216, 235, 240, 278, 296, 343, 367, 406, 418, 493, 541, 551, 614, 664, 708, 723, 758, 839, 938, 943, 976, 977, 979, 996, 1016, 1032, 1109, 1158, 1172, 1267, 1283, 1322, 1348, 1353, 1375, 1401, 1454, 1460, 1466, 1678, 1685, 2699, 3036, 3060, 3156, 3165, 3165, 3177, 3190, 3242, 3255
Zero-point energy: 4.262 eV
Entropy at 298.15 K (vibrations below 60 cm^-1 counted as 60): 471.8 J/(mol K)
Rotational constants (GHz): 1.582, 0.461, 0.407

21
C6H10O3S2
C 1.012 0.174 1.942
H -3.253 -0.744 -1.638
H 1.465 0.958 -0.843
C -2.239 -0.777 -1.265
C -1.285 -1.453 -1.902
S 2.300 -0.386 0.894
O 3.498 -0.366 1.679
H -1.043 0.601 2.215
C -2.012 -0.013 -0.001
H 3.197 0.549 -1.023
H -1.518 -1.983 -2.814
H -0.273 -1.502 -1.524
C -0.261 0.259 1.546
O 1.892 -1.590 0.231
S -2.651 1.688 -0.102
H -2.055 1.970 -1.267
C 2.421 0.877 -0.334
O -0.627 -0.057 0.294
H 1.307 0.442 2.944
H -2.577 -0.457 0.824
H 2.703 1.810 0.144